## Calculated conformers (gas phase, atoms numbered as in the SMILES, hydrogens last, machine-learned potential, ±0.1 kcal/mol)

### CN(C)[C@H]1CCC[C@@H](CN)N1

{"conformer": "1", "shape": "C1-N2-C4-C5 74°; C7-C8-C9-N10 -177°; C8-C9-N10-H28 75°; N2 on C4 equatorial; C9 on C8 equatorial", "delta_e_kcal_per_mol": 0.00}
{"conformer": "2", "shape": "C1-N2-C4-C5 -67°; C7-C8-C9-N10 -177°; C8-C9-N10-H28 -165°; N2 on C4 equatorial; C9 on C8 equatorial", "delta_e_kcal_per_mol": 0.32}
{"conformer": "3", "shape": "C1-N2-C4-C5 74°; C7-C8-C9-N10 180°; C8-C9-N10-H28 52°; N2 on C4 equatorial; C9 on C8 equatorial", "delta_e_kcal_per_mol": 0.81}
{"conformer": "4", "shape": "C1-N2-C4-C5 75°; C7-C8-C9-N10 58°; C8-C9-N10-H28 55°; N2 on C4 equatorial; C9 on C8 equatorial", "delta_e_kcal_per_mol": 0.91}
{"conformer": "5", "shape": "C1-N2-C4-C5 75°; C7-C8-C9-N10 -65°; C8-C9-N10-H28 -55°; N2 on C4 equatorial; C9 on C8 equatorial", "delta_e_kcal_per_mol": 1.36}

### NN[C@H](c1ccccc1)[C@H]1CC[C@H]1[C@H](O)[C@@H]1CCCCN1

{"conformer": "1", "shape": "H22-N1-N2-C3 -83°; N1-N2-C3-C4 60°; N2-C3-C4-C5 -82°; N2-C3-C10-C11 177°; C12-C13-C14-O15 -57°; C14 on C16 equatorial; hydrogen bond O15-H···N21 2.10 Å", "delta_e_kcal_per_mol": 0.00}
{"conformer": "2", "shape": "H22-N1-N2-C3 82°; N1-N2-C3-C4 -78°; N2-C3-C4-C5 -29°; N2-C3-C10-C11 -65°; C12-C13-C14-O15 42°; C14 on C16 equatorial; hydrogen bond N2-H···O15 2.22 Å", "delta_e_kcal_per_mol": 2.82}
{"conformer": "3", "shape": "H22-N1-N2-C3 -83°; N1-N2-C3-C4 -59°; N2-C3-C4-C5 -23°; N2-C3-C10-C11 -49°; C12-C13-C14-O15 42°; hydrogen bond N2-H···O15 2.01 Å; hydrogen bond O15-H···N21 2.09 Å", "delta_e_kcal_per_mol": 4.51}
{"conformer": "4", "shape": "H22-N1-N2-C3 156°; N1-N2-C3-C4 -74°; N2-C3-C4-C5 -40°; N2-C3-C10-C11 -180°; C12-C13-C14-O15 42°; hydrogen bond O15-H···N21 2.14 Å", "delta_e_kcal_per_mol": 5.66}
{"conformer": "5", "shape": "H22-N1-N2-C3 -35°; N1-N2-C3-C4 -78°; N2-C3-C4-C5 -31°; N2-C3-C10-C11 -67°; C12-C13-C14-O15 39°; hydrogen bond N2-H···O15 2.21 Å; hydrogen bond O15-H···N21 2.06 Å", "delta_e_kcal_per_mol": 5.83}

### NN[C@H](c1ccccc1)[C@H]1CC[C@H]1[C@@H](O)[C@H]1CCCCN1

{"conformer": "1", "shape": "H22-N1-N2-C3 -83°; N1-N2-C3-C4 -54°; N2-C3-C4-C5 -48°; N2-C3-C10-C11 180°; C12-C13-C14-O15 51°; C14 on C16 equatorial; hydrogen bond O15-H···N21 2.11 Å", "delta_e_kcal_per_mol": 0.00}
{"conformer": "2", "shape": "H22-N1-N2-C3 79°; N1-N2-C3-C4 -64°; N2-C3-C4-C5 -73°; N2-C3-C10-C11 -177°; C12-C13-C14-O15 171°; C14 on C16 axial", "delta_e_kcal_per_mol": 2.16}
{"conformer": "3", "shape": "H22-N1-N2-C3 -32°; N1-N2-C3-C4 -71°; N2-C3-C4-C5 -19°; N2-C3-C10-C11 -54°; C12-C13-C14-O15 176°; C14 on C16 equatorial; hydrogen bond O15-H···N21 2.08 Å", "delta_e_kcal_per_mol": 5.72}
{"conformer": "4", "shape": "H22-N1-N2-C3 77°; N1-N2-C3-C4 -54°; N2-C3-C4-C5 -62°; N2-C3-C10-C11 -167°; C12-C13-C14-O15 61°", "delta_e_kcal_per_mol": 6.13}
{"conformer": "5", "shape": "H22-N1-N2-C3 53°; N1-N2-C3-C4 -67°; N2-C3-C4-C5 -68°; N2-C3-C10-C11 -67°; C12-C13-C14-O15 160°; C14 on C16 equatorial", "delta_e_kcal_per_mol": 6.58}

### NN[C@H](c1ccccc1)[C@H]1CC[C@@H]1[C@@H](O)[C@@H]1CCCCN1

{"conformer": "1", "shape": "H22-N1-N2-C3 -88°; N1-N2-C3-C4 65°; N2-C3-C4-C5 62°; N2-C3-C10-C11 -170°; C12-C13-C14-O15 57°; C14 on C16 equatorial; hydrogen bond O15-H···N21 2.21 Å", "delta_e_kcal_per_mol": 0.00}
{"conformer": "2", "shape": "H22-N1-N2-C3 -85°; N1-N2-C3-C4 -53°; N2-C3-C4-C5 129°; N2-C3-C10-C11 -171°; C12-C13-C14-O15 -47°; C14 on C16 equatorial", "delta_e_kcal_per_mol": 0.03}
{"conformer": "3", "shape": "H22-N1-N2-C3 -87°; N1-N2-C3-C4 -56°; N2-C3-C4-C5 -26°; N2-C3-C10-C11 -43°; C12-C13-C14-O15 -40°; C14 on C16 equatorial", "delta_e_kcal_per_mol": 0.27}
{"conformer": "4", "shape": "H22-N1-N2-C3 -79°; N1-N2-C3-C4 54°; N2-C3-C4-C5 -87°; N2-C3-C10-C11 -170°; C12-C13-C14-O15 63°; C14 on C16 equatorial", "delta_e_kcal_per_mol": 0.32}
{"conformer": "5", "shape": "H22-N1-N2-C3 84°; N1-N2-C3-C4 -167°; N2-C3-C4-C5 148°; N2-C3-C10-C11 58°; C12-C13-C14-O15 55°; C14 on C16 equatorial", "delta_e_kcal_per_mol": 1.70}

### CS(=O)(=O)[C@H]1C[C@@H](C(N)=O)C(=O)O1

{"conformer": "1", "shape": "C1-S2-C5-C6 -175°; C6-C7-C8-N9 158°; C7-C8-N9-H21 -177°; hydrogen bond N9-H···O12 2.13 Å", "delta_e_kcal_per_mol": 0.00}
{"conformer": "2", "shape": "C1-S2-C5-C6 -172°; C6-C7-C8-N9 160°; C7-C8-N9-H21 -18°; hydrogen bond N9-H···O12 2.06 Å", "delta_e_kcal_per_mol": 1.02}
{"conformer": "3", "shape": "C1-S2-C5-C6 -62°; C6-C7-C8-N9 174°; C7-C8-N9-H21 -18°; hydrogen bond N9-H···O12 2.18 Å", "delta_e_kcal_per_mol": 1.25}

### CC(C)[C@H](O)[C@H](O)Cc1ccc(Cl)cc1

{"conformer": "1", "shape": "C1-C2-C4-O5 176°; C2-C4-O5-H24 -174°; C2-C4-C6-O7 178°; C4-C6-O7-H26 -174°; C4-C6-C8-C9 174°; hydrogen bond O5-H···O7 2.17 Å", "delta_e_kcal_per_mol": 0.00}
{"conformer": "2", "shape": "C1-C2-C4-O5 176°; C2-C4-O5-H24 -171°; C2-C4-C6-O7 176°; C4-C6-O7-H26 80°; C4-C6-C8-C9 -174°; hydrogen bond O5-H···O7 2.21 Å", "delta_e_kcal_per_mol": 1.75}
{"conformer": "3", "shape": "C1-C2-C4-O5 -64°; C2-C4-O5-H24 57°; C2-C4-C6-O7 71°; C4-C6-O7-H26 45°; C4-C6-C8-C9 -61°; hydrogen bond O7-H···O5 2.18 Å", "delta_e_kcal_per_mol": 2.74}
{"conformer": "4", "shape": "C1-C2-C4-O5 48°; C2-C4-O5-H24 180°; C2-C4-C6-O7 -177°; C4-C6-O7-H26 -172°; C4-C6-C8-C9 170°; hydrogen bond O5-H···O7 2.19 Å", "delta_e_kcal_per_mol": 2.88}
{"conformer": "5", "shape": "C1-C2-C4-O5 -61°; C2-C4-O5-H24 68°; C2-C4-C6-O7 -56°; C4-C6-O7-H26 65°; C4-C6-C8-C9 53°", "delta_e_kcal_per_mol": 3.11}